Molecules in contact (calculated, isolated molecules, best geometry found, against the relaxed molecules far apart, ±0.1 kcal/mol)

pair	energy gained on contact (kcal/mol)	closest contact
C=C(C)Cl with hydrogen fluoride, F	4.3	Cl···H 2.25 Å